Calculated conformers (gas phase, atoms numbered as in the SMILES, hydrogens last, ±0.4 kJ/mol)

N[C@]1(Cl)CCC[C@H]2NC[C@H](C=O)[C@@H]21:

conformer: shape, relative energy (kJ/mol)
- 1: H14-N1-C2-Cl3 -67°; C9-C10-C11-O12 -51°; N1 on C2 axial; Cl3 on C2 equatorial; N8 on C7 equatorial; C10 on C13 equatorial; hydrogen bond N1-H···O12 2.04 Å, 0.0
- 2: H14-N1-C2-Cl3 -49°; C9-C10-C11-O12 137°; N1 on C2 axial; Cl3 on C2 equatorial; N8 on C7 equatorial; C10 on C13 equatorial, 4.2
- 3: H14-N1-C2-Cl3 62°; C9-C10-C11-O12 -24°; N1 on C2 axial; Cl3 on C2 equatorial; N8 on C7 equatorial; C10 on C13 equatorial, 10.8
- 4: H14-N1-C2-Cl3 64°; C9-C10-C11-O12 -9°; N1 on C2 axial; Cl3 on C2 equatorial; N8 on C7 equatorial; C10 on C13 equatorial, 14.5

N[C@]1(Cl)CCC[C@H]2NC[C@@H](C=O)[C@@H]21:

- 1: H14-N1-C2-Cl3 -54°; C9-C10-C11-O12 -129°, 0.0
- 2: H14-N1-C2-Cl3 -50°; C9-C10-C11-O12 -18°, 3.8
- 3: H14-N1-C2-Cl3 64°; C9-C10-C11-O12 3°, 20.3
- 4: H14-N1-C2-Cl3 179°; C9-C10-C11-O12 -121°, 21.8

N[C@]1(Cl)CCC[C@@H]2NC[C@H](C=O)[C@H]21:

- 1: H14-N1-C2-Cl3 -63°; C9-C10-C11-O12 145°; N1 on C2 equatorial; Cl3 on C2 axial; N8 on C7 equatorial; C10 on C13 equatorial, 0.0
- 2: H14-N1-C2-Cl3 -56°; C9-C10-C11-O12 -23°; N1 on C2 equatorial; Cl3 on C2 axial; N8 on C7 equatorial; C10 on C13 equatorial, 7.3
- 3: H14-N1-C2-Cl3 -152°; C9-C10-C11-O12 -129°; N1 on C2 equatorial; Cl3 on C2 axial; N8 on C7 equatorial; C10 on C13 equatorial; hydrogen bond N1-H···O12 2.26 Å, 13.4
- 4: H14-N1-C2-Cl3 -70°; C9-C10-C11-O12 145°; N1 on C2 equatorial; Cl3 on C2 axial; N8 on C7 equatorial; C10 on C13 equatorial, 19.6

N[C@]1(Cl)CCC[C@@H]2NC[C@H](C=O)[C@@H]21:

- 1: H14-N1-C2-Cl3 63°; C9-C10-C11-O12 -21°; N1 on C2 equatorial; Cl3 on C2 axial; N8 on C7 equatorial; C10 on C13 axial, 0.0
- 2: H14-N1-C2-Cl3 -60°; C9-C10-C11-O12 -17°; N1 on C2 axial; Cl3 on C2 equatorial; N8 on C7 axial; C10 on C13 equatorial; hydrogen bond N1-H···O12 2.16 Å, 5.1
- 3: H14-N1-C2-Cl3 62°; C9-C10-C11-O12 107°; N1 on C2 equatorial; Cl3 on C2 axial; N8 on C7 equatorial; C10 on C13 axial, 6.4
- 4: H14-N1-C2-Cl3 69°; C9-C10-C11-O12 123°; N1 on C2 axial; Cl3 on C2 equatorial; N8 on C7 axial; C10 on C13 equatorial; hydrogen bond N1-H···N8 2.15 Å, 9.6
- 5: H14-N1-C2-Cl3 -166°; C9-C10-C11-O12 -9°; N1 on C2 axial; Cl3 on C2 equatorial; N8 on C7 axial; C10 on C13 equatorial; hydrogen bond N1-H···N8 2.22 Å, 12.3

CN(C)CC(=O)SCN:

- 1: C1-N2-C4-C5 78°; N2-C4-C5-O6 -155°; C4-C5-S7-C8 176°; C5-S7-C8-N9 71°; S7-C8-N9-H20 56°, 0.0
- 2: C1-N2-C4-C5 169°; N2-C4-C5-O6 -11°; C4-C5-S7-C8 176°; C5-S7-C8-N9 -69°; S7-C8-N9-H20 64°, 8.2
- 3: C1-N2-C4-C5 -70°; N2-C4-C5-O6 -11°; C4-C5-S7-C8 176°; C5-S7-C8-N9 71°; S7-C8-N9-H20 -64°, 8.3
- 4: C1-N2-C4-C5 66°; N2-C4-C5-O6 -2°; C4-C5-S7-C8 -179°; C5-S7-C8-N9 -74°; S7-C8-N9-H20 78°, 16.7

C1CCNC[C@H](CCC[C@]23CCC[C@H]2CNCC3)CC1:

- 1: C5-C6-C7-C8 164°; C6-C7-C8-C9 177°; C7-C8-C9-C10 177°; C8-C9-C10-C11 -71°, 0.0
- 2: C5-C6-C7-C8 60°; C6-C7-C8-C9 176°; C7-C8-C9-C10 -179°; C8-C9-C10-C11 52°, 3.1
- 3: C5-C6-C7-C8 -180°; C6-C7-C8-C9 -57°; C7-C8-C9-C10 179°; C8-C9-C10-C11 -71°, 9.9
- 4: C5-C6-C7-C8 148°; C6-C7-C8-C9 61°; C7-C8-C9-C10 -179°; C8-C9-C10-C11 172°, 10.8
- 5: C5-C6-C7-C8 59°; C6-C7-C8-C9 59°; C7-C8-C9-C10 68°; C8-C9-C10-C11 -79°, 11.2